# Bond strengths, computed (isolated molecules, 298.15 K, some bonds left out, ±0.5 kcal/mol)

## CC(=O)C1OC1O

| bond | radicals formed | bond dissociation enthalpy (kcal/mol) |
| --- | --- | --- |
| C-O | CC(=O)C1[CH]O1 + [OH] | 107.5 |
| C-H | CC(=O)C1O[C]1O + [H] | 105.2 |
| C-H | CC(=O)[C]1OC1O + [H] | 98.5 |
| C-H | [CH2]C(=O)C1OC1O + [H] | 95.9 |
| C-C | C[C]=O + OC1[CH]O1 | 88.7 |
| C-C | [CH3] + O=[C]C1OC1O | 87.8 |

## CC(=O)CC1OC1C1CO1

| bond | radicals formed | bond dissociation enthalpy (kcal/mol) |
| --- | --- | --- |
| C-H | CC(=O)CC1OC1C1[CH]O1 + [H] | 104.9 |
| C-H | CC(=O)C[C]1OC1C1CO1 + [H] | 102.5 |
| C-C | CC(=O)CC1[CH]O1 + [CH]1CO1 | 102.3 |
| C-H | CC(=O)CC1OC1[C]1CO1 + [H] | 102.2 |
| C-H | CC(=O)CC1O[C]1C1CO1 + [H] | 100.5 |
| C-H | [CH2]C(=O)CC1OC1C1CO1 + [H] | 97.1 |
| C-H | CC(=O)[CH]C1OC1C1CO1 + [H] | 91.4 |
| C-C | [CH2]C(C)=O + [CH]1OC1C1CO1 | 91.1 |
| C-C | [CH3] + O=[C]CC1OC1C1CO1 | 85.8 |
| C-C | C[C]=O + [CH2]C1OC1C1CO1 | 81.4 |

## CC(=O)CC1OC1c1ccco1

| bond | radicals formed | bond dissociation enthalpy (kcal/mol) |
| --- | --- | --- |
| C-H | CC(=O)CC1OC1c1[c]cco1 + [H] | 120.5 |
| C-H | CC(=O)CC1OC1c1cc[c]o1 + [H] | 120.1 |
| C-H | CC(=O)CC1OC1c1c[c]co1 + [H] | 119.9 |
| C-C | CC(=O)CC1[CH]O1 + [c]1ccco1 | 117.1 |
| C-H | CC(=O)C[C]1OC1c1ccco1 + [H] | 103.1 |
| C-H | CC(=O)CC1O[C]1c1ccco1 + [H] | 96.8 |
| C-H | [CH2]C(=O)CC1OC1c1ccco1 + [H] | 95.7 |
| C-H | CC(=O)[CH]C1OC1c1ccco1 + [H] | 90.8 |
| C-C | [CH2]C(C)=O + [CH]1OC1c1ccco1 | 89.9 |
| C-C | [CH3] + O=[C]CC1OC1c1ccco1 | 85.3 |
| C-C | C[C]=O + [CH2]C1OC1c1ccco1 | 80.5 |

## CC(=O)NC1OC1C(N)=O

| bond | radicals formed | bond dissociation enthalpy (kcal/mol) |
| --- | --- | --- |
| N-H | CC(=O)NC1OC1C([NH])=O + [H] | 113.6 |
| N-H | CC(=O)[N]C1OC1C(N)=O + [H] | 106.0 |
| C-N | CC([NH])=O + NC(=O)C1[CH]O1 | 103.9 |
| C-H | CC(=O)N[C]1OC1C(N)=O + [H] | 102.6 |
| C-N | CC(=O)NC1OC1[C]=O + [NH2] | 102.2 |
| C-H | CC(=O)NC1O[C]1C(N)=O + [H] | 99.9 |
| C-H | [CH2]C(=O)NC1OC1C(N)=O + [H] | 98.5 |
| C-N | C[C]=O + [NH]C1OC1C(N)=O | 93.1 |
| C-C | CC(=O)NC1[CH]O1 + N[C]=O | 92.9 |
| C-C | [CH3] + NC(=O)C1OC1N[C]=O | 89.7 |